Distorted molecules, calculated forces (nN, ±0.014) and positions (pm). Atoms in the order of the SMILES, hydrogens last

## C=C(C)CO[SiH2]c1ccco1

Energy above the relaxed shape: 316 zJ

atom Fx Fy Fz x y z
C1 -0.820 -4.615 -1.219 101.7 7.4 -182.0
C2 1.694 4.026 3.930 133.5 -89.3 -95.5
C3 -2.822 -3.957 0.613 119.1 -230.7 -117.6
C4 0.408 -5.991 -7.239 192.6 -42.9 50.8
O5 1.861 -3.696 -0.317 113.9 -91.3 150.2
Si6 -3.881 4.258 2.341 5.3 -3.0 218.1
C7 8.541 -7.030 7.964 -118.6 91.7 108.7
C8 -0.220 5.925 -3.845 -236.6 53.0 72.3
C9 -5.081 0.961 -5.404 -267.7 154.3 -19.6
C10 0.014 2.116 -0.667 -161.6 237.5 -36.1
O11 -0.917 4.623 -3.648 -63.4 193.7 52.1
H12 0.302 0.519 0.212 58.6 -22.5 -277.8
H13 0.340 3.580 0.733 112.7 106.8 -159.8
H14 0.004 0.261 0.551 76.2 -254.8 -216.0
H15 1.840 -0.038 -0.131 208.0 -288.9 -108.5
H16 0.505 1.480 -1.498 56.4 -282.5 -37.7
H17 -0.058 -0.529 1.055 294.8 -80.7 50.0
H18 0.009 6.001 0.323 199.3 57.2 43.9
H19 -0.548 -1.130 0.688 -75.2 -82.1 306.2
H20 0.134 0.429 0.225 76.4 99.3 295.4
H21 -3.806 -5.663 2.306 -294.4 -21.9 97.6
H22 2.666 0.829 1.761 -363.3 151.7 -83.1
H23 -0.167 -2.362 1.269 -145.3 333.2 -92.8

## NC[C@H]1CC[C@H](c2ccccc2)CC1

Energy above the relaxed shape: 23 zJ

atom Fx Fy Fz x y z
N1 0.016 -0.144 0.090 -116.7 -388.0 -251.2
C2 -0.759 -2.645 4.576 -169.2 -253.4 -231.6
C3 -0.028 -0.071 0.206 -109.6 -171.9 -117.0
C4 -0.025 0.023 -0.049 39.6 -146.1 -135.1
C5 0.021 0.037 -0.035 96.9 -62.0 -21.5
C6 -0.001 -0.040 0.024 22.5 71.0 -7.1
C7 -0.008 -0.015 0.022 79.7 156.1 103.5
C8 0.020 0.007 0.025 135.2 280.9 75.7
C9 -0.023 -0.021 -0.002 188.3 360.1 177.1
C10 0.015 -0.006 -0.018 186.5 315.4 308.6
C11 -0.029 -0.042 0.020 131.3 191.0 337.8
C12 0.012 0.026 -0.007 78.5 112.3 236.2
C13 -0.019 -0.006 0.012 -127.2 45.4 11.6
C14 0.005 -0.012 -0.035 -183.7 -39.3 -101.9
H15 -0.009 0.002 0.006 -18.1 -385.1 -273.0
H16 0.018 -0.012 -0.026 -126.1 -442.0 -166.1
H17 -0.007 -0.046 0.097 -277.0 -261.7 -216.5
H18 0.756 2.881 -4.897 -156.3 -202.7 -317.6
H19 0.011 0.031 0.004 -123.2 -229.2 -24.2
H20 0.013 -0.008 0.019 54.6 -93.6 -230.2
H21 0.013 -0.012 -0.001 94.1 -240.4 -141.8
H22 -0.014 -0.005 0.005 203.2 -43.0 -37.7
H23 -0.003 -0.014 0.019 88.8 -117.7 72.3
H24 0.009 0.015 -0.024 35.0 126.2 -100.9
H25 -0.003 0.004 -0.019 136.9 316.4 -26.5
H26 0.007 0.014 -0.002 230.9 456.6 153.2
H27 0.002 0.018 0.015 227.8 376.4 387.6
H28 0.005 0.014 -0.031 129.4 155.3 439.9
H29 0.002 0.003 0.001 35.9 15.8 260.6
H30 0.000 0.009 0.005 -180.2 140.6 18.4
H31 0.009 0.007 -0.018 -143.0 -6.4 106.7
H32 0.001 0.005 0.014 -175.5 16.4 -196.0
H33 -0.007 0.002 0.007 -290.1 -57.8 -85.6

## C=C[C@@H](O/C=C/Br)C(C)=O

Energy above the relaxed shape: 873 zJ

atom Fx Fy Fz x y z
C1 -6.968 13.100 -4.153 -79.8 124.8 -228.5
C2 4.722 -6.216 5.799 9.9 40.3 -205.1
C3 8.636 -6.496 -9.291 39.8 20.4 -43.1
O4 -4.272 -0.122 -7.622 -4.5 113.1 44.0
C5 -15.090 16.113 -1.885 58.8 107.8 154.1
C6 22.442 -22.159 10.522 131.2 29.9 198.8
Br7 -1.096 0.352 -2.715 193.2 33.6 391.9
C8 -8.228 4.582 5.073 10.7 -137.0 -32.6
C9 8.742 -1.604 1.873 -150.2 -140.9 38.4
O10 1.586 0.310 -0.939 72.0 -234.7 -58.4
H11 2.046 -4.705 -3.690 -124.3 210.1 -145.3
H12 -0.564 -2.023 4.119 -91.0 165.4 -341.1
H13 -0.455 1.798 2.540 52.7 -31.1 -283.2
H14 -2.375 1.129 0.017 156.0 14.1 -42.5
H15 -0.472 2.504 1.967 10.0 172.6 219.4
H16 -3.120 3.659 1.817 195.3 -59.2 149.9
H17 -2.488 -0.271 -0.502 -149.6 -248.8 43.5
H18 -1.220 -0.130 -2.320 -124.9 -105.7 144.2
H19 -1.821 0.177 -0.612 -208.2 -76.0 -21.1